Electron affinities of radicals (computed, isolated molecules, 298.15 K, ±2 kJ/mol)

| radical | anion | electron affinity (kJ/mol) |
| --- | --- | --- |
| CCCCC[CH]C#N | CCCCC[CH-]C#N | 140 |
| [O]CC(O)CO | [O-]CC(O)CO | 272 |
| [O]C(CO)CO | [O-]C(CO)CO | 254 |
| [CH2]C(=O)OCC=CC=C | C=CC=CCOC([CH2-])=O | 180 |
| C=Cc1ccc([N]O)cc1NO | C=Cc1ccc([N-]O)cc1NO | 159 |
| C=Cc1ccc(N[O])cc1NO | C=Cc1ccc(N[O-])cc1NO | 135 |
| C=Cc1ccc(NO)cc1[N]O | C=Cc1ccc(NO)cc1[N-]O | 165 |
| C=Cc1ccc(NO)cc1N[O] | C=Cc1ccc(NO)cc1N[O-] | 132 |
| COCC1(OC)CCC2[N]CCC2C1 | COCC1(OC)CCC2[N-]CCC2C1 | 82 |